**Reaction enthalpies from bond strengths, calculated (isolated molecules, 298.15 K, bond dissociation enthalpies in kcal/mol, from a machine-learned potential, ±0.6 kcal/mol)**

COC(=O)N1CC([N+](=O)[O-])CC1=O + hydrogen, [H][H] -> O=[NH+][O-] + COC(=O)N1CCCC1=O; broken N-C in COC(=O)N1CC([N+](=O)[O-])CC1=O 57.6, H-H in hydrogen, [H][H] 104.1; formed N-H in O=[NH+][O-] 70.4, C-H in COC(=O)N1CCCC1=O 98.3; ΔH 161.7 - 168.7 = -7.0 kcal/mol

C=COC(C=CC(=O)O)CC + hydrogen sulfide, S -> C=CS + CCC(O)C=CC(=O)O; broken C-O in C=COC(C=CC(=O)O)CC 101.3, S-H in hydrogen sulfide, S 90.9; formed C-S in C=CS 86.2, O-H in CCC(O)C=CC(=O)O 106.7; ΔH 192.2 - 192.9 = -0.7 kcal/mol